Bonds broken and formed (computed, isolated molecules, 298.15 K, bond dissociation enthalpies in kcal/mol, from a machine-learned potential, ±0.6 kcal/mol)

CSc1cc(N(C)C)c(NC(C)=O)o1 + N → CSN + CC(=O)Nc1occc1N(C)C; broken S-C in CSc1cc(N(C)C)c(NC(C)=O)o1 93.2, N-H in N 107.2; formed S-N in CSN 67.1, C-H in CC(=O)Nc1occc1N(C)C 118.8; ΔH 200.4 - 185.9 = 14.5 kcal/mol